Reaction enthalpies from bond strengths (calculated, isolated molecules, 298.15 K, bond dissociation enthalpies in kJ/mol, ±2 kJ/mol)

N#CCS(=O)(=O)NCF + hydrogen peroxide, OO -> ONCF + N#CCS(=O)(=O)O
Broken: N-S in N#CCS(=O)(=O)NCF 325.6, O-O in hydrogen peroxide, OO 209.5
Formed: N-O in ONCF 265.6, S-O in N#CCS(=O)(=O)O 382.6
ΔH = 535.1 - 648.2 = -113.1 kJ/mol

N#CCS(=O)(=O)NCc1ccccc1 + methane, C -> CNS(=O)(=O)CC#N + toluene, Cc1ccccc1
Broken: N-C in N#CCS(=O)(=O)NCc1ccccc1 338.8, C-H in methane, C 438.0
Formed: N-C in CNS(=O)(=O)CC#N 378.1, C-H in toluene, Cc1ccccc1 374.7
ΔH = 776.8 - 752.8 = 24.0 kJ/mol

NC(=O)CNS(=O)(=O)CC(F)(F)F + chloromethane, CCl -> methane, C + NC(=O)C(Cl)NS(=O)(=O)CC(F)(F)F
Broken: H-C in NC(=O)CNS(=O)(=O)CC(F)(F)F 371.8, C-Cl in chloromethane, CCl 349.7
Formed: H-C in methane, C 438.0, C-Cl in NC(=O)C(Cl)NS(=O)(=O)CC(F)(F)F 296.2
ΔH = 721.5 - 734.2 = -12.7 kJ/mol

NC(=O)CNS(=O)(=O)CC(N)=O + methane, C -> CNC(=O)CNS(=O)(=O)CC(N)=O + hydrogen, [H][H]
Broken: N-H in NC(=O)CNS(=O)(=O)CC(N)=O 477.0, C-H in methane, C 438.0
Formed: N-C in CNC(=O)CNS(=O)(=O)CC(N)=O 402.3, H-H in hydrogen, [H][H] 435.4
ΔH = 915.0 - 837.7 = 77.3 kJ/mol